Computed conformers (gas phase, atoms numbered as in the SMILES, hydrogens last, from a machine-learned potential, ±0.004 eV)

C#Cc1cccc(N[C@H](/N=C/c2ccccc2)[C@H]2CCCCN2)c1

conformer,shape,energy above the lowest (eV)
1,C6-C7-N8-C9 -167°; C7-N8-C9-N10 -88°; N8-C9-N10-C11 3°; N10-C11-C12-C13 -178°; N8-C9-C18-C19 -67°; C9 on C18 equatorial,0.000
2,C6-C7-N8-C9 -160°; C7-N8-C9-N10 -84°; N8-C9-N10-C11 -5°; N10-C11-C12-C13 -179°; N8-C9-C18-C19 -175°; C9 on C18 equatorial; hydrogen bond N8-H···N23 2.17 Å,0.049
3,C6-C7-N8-C9 22°; C7-N8-C9-N10 -84°; N8-C9-N10-C11 -6°; N10-C11-C12-C13 0°; N8-C9-C18-C19 -175°; C9 on C18 equatorial; hydrogen bond N8-H···N23 2.17 Å,0.050
4,C6-C7-N8-C9 -7°; C7-N8-C9-N10 -72°; N8-C9-N10-C11 -1°; N10-C11-C12-C13 0°; N8-C9-C18-C19 65°; C9 on C18 equatorial,0.144
5,C6-C7-N8-C9 175°; C7-N8-C9-N10 -71°; N8-C9-N10-C11 -2°; N10-C11-C12-C13 178°; N8-C9-C18-C19 65°; C9 on C18 equatorial,0.150

C#Cc1cccc(N[C@H](/N=C\c2ccccc2)[C@H]2CCCCN2)c1

conformer,shape,energy above the lowest (eV)
1,C6-C7-N8-C9 -157°; C7-N8-C9-N10 -152°; N8-C9-N10-C11 101°; N10-C11-C12-C13 -47°; N8-C9-C18-C19 -66°; C9 on C18 equatorial,0.000
2,C6-C7-N8-C9 118°; C7-N8-C9-N10 -75°; N8-C9-N10-C11 105°; N10-C11-C12-C13 -127°; N8-C9-C18-C19 53°; C9 on C18 equatorial,0.022
3,C6-C7-N8-C9 -148°; C7-N8-C9-N10 -84°; N8-C9-N10-C11 142°; N10-C11-C12-C13 -55°; N8-C9-C18-C19 -178°; C9 on C18 equatorial; hydrogen bond N8-H···N23 2.15 Å,0.156
4,C6-C7-N8-C9 -16°; C7-N8-C9-N10 -63°; N8-C9-N10-C11 -15°; N10-C11-C12-C13 -63°; N8-C9-C18-C19 -83°; C9 on C18 equatorial,0.170
5,C6-C7-N8-C9 168°; C7-N8-C9-N10 -64°; N8-C9-N10-C11 -14°; N10-C11-C12-C13 -64°; N8-C9-C18-C19 -80°; C9 on C18 equatorial,0.185

C#Cc1cccc(NC[C@]2(S)CCC[C@H](SC)C2)c1

conformer,shape,energy above the lowest (eV)
1,C6-C7-N8-C9 163°; C7-N8-C9-C10 -177°; N8-C9-C10-S11 58°; C9-C10-S11-H27 59°; C14-C15-S16-C17 166°; C9 on C10 equatorial; S11 on C10 axial; S16 on C15 equatorial,0.000
2,C6-C7-N8-C9 -19°; C7-N8-C9-C10 -177°; N8-C9-C10-S11 58°; C9-C10-S11-H27 59°; C14-C15-S16-C17 167°; C9 on C10 equatorial; S11 on C10 axial; S16 on C15 equatorial,0.008
3,C6-C7-N8-C9 -18°; C7-N8-C9-C10 -177°; N8-C9-C10-S11 58°; C9-C10-S11-H27 59°; C14-C15-S16-C17 -58°; C9 on C10 equatorial; S11 on C10 axial; S16 on C15 equatorial,0.031
4,C6-C7-N8-C9 -18°; C7-N8-C9-C10 173°; N8-C9-C10-S11 59°; C9-C10-S11-H27 -89°; C14-C15-S16-C17 166°; C9 on C10 equatorial; S11 on C10 axial; S16 on C15 equatorial,0.056
5,C6-C7-N8-C9 35°; C7-N8-C9-C10 -126°; N8-C9-C10-S11 61°; C9-C10-S11-H27 -53°; C14-C15-S16-C17 -63°; C9 on C10 equatorial; S11 on C10 axial; S16 on C15 equatorial,0.064

C#Cc1cccc(NC[C@]2(S)CCC[C@@H](SC)C2)c1

conformer,shape,energy above the lowest (eV)
1,C6-C7-N8-C9 20°; C7-N8-C9-C10 177°; N8-C9-C10-S11 -60°; C9-C10-S11-H27 -39°; C14-C15-S16-C17 -175°; C9 on C10 equatorial; S11 on C10 axial; S16 on C15 axial,0.000
2,C6-C7-N8-C9 -166°; C7-N8-C9-C10 178°; N8-C9-C10-S11 -65°; C9-C10-S11-H27 169°; C14-C15-S16-C17 -66°; C9 on C10 equatorial; S11 on C10 axial; S16 on C15 axial,0.000
3,C6-C7-N8-C9 19°; C7-N8-C9-C10 177°; N8-C9-C10-S11 -59°; C9-C10-S11-H27 -58°; C14-C15-S16-C17 -81°; C9 on C10 equatorial; S11 on C10 axial; S16 on C15 axial,0.015
4,C6-C7-N8-C9 -154°; C7-N8-C9-C10 86°; N8-C9-C10-S11 57°; C9-C10-S11-H27 71°; C14-C15-S16-C17 -83°; C9 on C10 equatorial; S11 on C10 axial; S16 on C15 axial,0.021
5,C6-C7-N8-C9 -39°; C7-N8-C9-C10 -87°; N8-C9-C10-S11 -59°; C9-C10-S11-H27 -42°; C14-C15-S16-C17 -175°; C9 on C10 equatorial; S11 on C10 axial; S16 on C15 axial,0.022

C#Cc1cccc(NO)c1B(O)O[P@](C)CS(N)(=O)=O

conformer,shape,energy above the lowest (eV)
1,C6-C7-N8-O9 -169°; C7-N8-O9-H26 -121°; C7-C10-B11-O12 -99°; C10-B11-O12-H27 -166°; C10-B11-O13-P14 14°; hydrogen bond O9-H···O19 1.81 Å,0.000
2,C6-C7-N8-O9 -138°; C7-N8-O9-H26 -122°; C7-C10-B11-O12 -123°; C10-B11-O12-H27 1°; C10-B11-O13-P14 15°,0.166
3,C6-C7-N8-O9 -159°; C7-N8-O9-H26 -118°; C7-C10-B11-O12 -111°; C10-B11-O12-H27 -162°; C10-B11-O13-P14 53°; hydrogen bond O12-H···O19 2.12 Å,0.198
4,C6-C7-N8-O9 -23°; C7-N8-O9-H26 -59°; C7-C10-B11-O12 -40°; C10-B11-O12-H27 179°; C10-B11-O13-P14 176°; hydrogen bond N8-H···O12 2.06 Å,0.298
5,C6-C7-N8-O9 157°; C7-N8-O9-H26 -59°; C7-C10-B11-O12 99°; C10-B11-O12-H27 7°; C10-B11-O13-P14 -9°; hydrogen bond N18-H···O9 2.24 Å,0.301

C#Cc1cccc(O[C@H](C)NC(=O)[C@H]2COCN2)c1C(N)=O

conformer,shape,energy above the lowest (eV)
1,C6-C7-O8-C9 67°; C7-O8-C9-C10 175°; O8-C9-N11-C12 -98°; C9-N11-C12-O13 -14°; N11-C12-C14-C15 -129°; hydrogen bond N18-H···O22 2.09 Å,0.000
2,C6-C7-O8-C9 71°; C7-O8-C9-C10 171°; O8-C9-N11-C12 -104°; C9-N11-C12-O13 -14°; N11-C12-C14-C15 78°; hydrogen bond N11-H···O22 1.96 Å; hydrogen bond N18-H···O13 2.12 Å,0.004
3,C6-C7-O8-C9 -100°; C7-O8-C9-C10 30°; O8-C9-N11-C12 -73°; C9-N11-C12-O13 -10°; N11-C12-C14-C15 -130°; hydrogen bond N11-H···O22 2.29 Å; hydrogen bond N18-H···O22 1.96 Å; hydrogen bond N21-H···O16 2.03 Å,0.125
4,C6-C7-O8-C9 -58°; C7-O8-C9-C10 -102°; O8-C9-N11-C12 -81°; C9-N11-C12-O13 -9°; N11-C12-C14-C15 -156°,0.243
5,C6-C7-O8-C9 115°; C7-O8-C9-C10 -57°; O8-C9-N11-C12 -82°; C9-N11-C12-O13 -7°; N11-C12-C14-C15 -156°,0.309